Conformers, computed (isolated molecules, atoms numbered as in the SMILES, hydrogens last, from a machine-learned potential, ±0.1 kcal/mol)

**CC(C)O[C@@H]1S[C@@H](CC(=O)n2cncn2)N(C=O)[C@H]2CCC[C@]12C**

| conformer | shape | energy above the lowest (kcal/mol) |
| --- | --- | --- |
| 1 | C1-C2-O4-C5 -86°; C2-O4-C5-S6 -74°; S6-C7-C8-C9 -81°; C7-C8-C9-O10 -13°; C8-C9-N11-C12 180° | 0.00 |
| 2 | C1-C2-O4-C5 -61°; C2-O4-C5-S6 -58°; S6-C7-C8-C9 -80°; C7-C8-C9-O10 -12°; C8-C9-N11-C12 178° | 0.41 |
| 3 | C1-C2-O4-C5 -85°; C2-O4-C5-S6 -75°; S6-C7-C8-C9 -78°; C7-C8-C9-O10 -21°; C8-C9-N11-C12 179° | 1.71 |
| 4 | C1-C2-O4-C5 153°; C2-O4-C5-S6 -74°; S6-C7-C8-C9 178°; C7-C8-C9-O10 -112°; C8-C9-N11-C12 -173° | 1.73 |
| 5 | C1-C2-O4-C5 -165°; C2-O4-C5-S6 -97°; S6-C7-C8-C9 -61°; C7-C8-C9-O10 117°; C8-C9-N11-C12 170° | 2.02 |

**COC(=O)C/C=C/c1cccc(NC(C)=O)c1**

| conformer | shape | energy above the lowest (kcal/mol) |
| --- | --- | --- |
| 1 | C1-O2-C3-O4 1°; O2-C3-C5-C6 -164°; C3-C5-C6-C7 129°; C6-C7-C8-C9 13°; C11-C12-N13-C14 -180° | 0.00 |
| 2 | C1-O2-C3-O4 1°; O2-C3-C5-C6 60°; C3-C5-C6-C7 117°; C6-C7-C8-C9 -179°; C11-C12-N13-C14 177° | 0.06 |
| 3 | C1-O2-C3-O4 1°; O2-C3-C5-C6 -160°; C3-C5-C6-C7 130°; C6-C7-C8-C9 12°; C11-C12-N13-C14 0° | 0.25 |
| 4 | C1-O2-C3-O4 0°; O2-C3-C5-C6 59°; C3-C5-C6-C7 118°; C6-C7-C8-C9 -162°; C11-C12-N13-C14 4° | 0.57 |

**COC(=O)C/C=C\c1cccc(NC(C)=O)c1**

| conformer | shape | energy above the lowest (kcal/mol) |
| --- | --- | --- |
| 1 | C1-O2-C3-O4 2°; O2-C3-C5-C6 75°; C3-C5-C6-C7 103°; C6-C7-C8-C9 142°; C11-C12-N13-C14 -1° | 0.00 |
| 2 | C1-O2-C3-O4 0°; O2-C3-C5-C6 -174°; C3-C5-C6-C7 145°; C6-C7-C8-C9 38°; C11-C12-N13-C14 -6° | 2.30 |
| 3 | C1-O2-C3-O4 0°; O2-C3-C5-C6 -174°; C3-C5-C6-C7 145°; C6-C7-C8-C9 38°; C11-C12-N13-C14 1° | 2.31 |
| 4 | C1-O2-C3-O4 0°; O2-C3-C5-C6 169°; C3-C5-C6-C7 -145°; C6-C7-C8-C9 142°; C11-C12-N13-C14 0° | 2.39 |
| 5 | C1-O2-C3-O4 0°; O2-C3-C5-C6 -170°; C3-C5-C6-C7 147°; C6-C7-C8-C9 37°; C11-C12-N13-C14 174° | 2.41 |

**C=C(/C=C\c1ccccc1)CC(C)=O**

| conformer | shape | energy above the lowest (kcal/mol) |
| --- | --- | --- |
| 1 | C1-C2-C3-C4 175°; C3-C4-C5-C6 118°; C1-C2-C11-C12 115°; C2-C11-C12-C13 165° | 0.00 |
| 2 | C1-C2-C3-C4 -179°; C3-C4-C5-C6 -118°; C1-C2-C11-C12 -115°; C2-C11-C12-C13 25° | 1.60 |
| 3 | C1-C2-C3-C4 157°; C3-C4-C5-C6 -43°; C1-C2-C11-C12 47°; C2-C11-C12-C13 78° | 1.61 |
| 4 | C1-C2-C3-C4 -49°; C3-C4-C5-C6 144°; C1-C2-C11-C12 113°; C2-C11-C12-C13 108° | 2.14 |

**CC(C)(C)c1c(C(=O)c2nnsn2)c[nH]c1OCCOC(F)(F)F**

| conformer | shape | energy above the lowest (kcal/mol) |
| --- | --- | --- |
| 1 | C1-C2-C5-C6 65°; C5-C6-C7-O8 -4°; C6-C7-C9-N10 131°; N15-C16-O17-C18 76°; C16-O17-C18-C19 -116°; hydrogen bond N15-H···O20 2.22 Å | 0.00 |
| 2 | C1-C2-C5-C6 66°; C5-C6-C7-O8 -6°; C6-C7-C9-N10 133°; N15-C16-O17-C18 74°; C16-O17-C18-C19 -117°; hydrogen bond N15-H···O20 2.23 Å | 0.01 |
| 3 | C1-C2-C5-C6 62°; C5-C6-C7-O8 0°; C6-C7-C9-N10 -130°; N15-C16-O17-C18 74°; C16-O17-C18-C19 -117°; hydrogen bond N15-H···O20 2.22 Å | 0.09 |
| 4 | C1-C2-C5-C6 168°; C5-C6-C7-O8 7°; C6-C7-C9-N10 43°; N15-C16-O17-C18 66°; C16-O17-C18-C19 74° | 3.12 |
| 5 | C1-C2-C5-C6 177°; C5-C6-C7-O8 -3°; C6-C7-C9-N10 130°; N15-C16-O17-C18 57°; C16-O17-C18-C19 60° | 3.56 |

**O=S(=O)(Nc1ccccc1)c1c(F)cc(Cl)c2cnnnc12**

| conformer | shape | energy above the lowest (kcal/mol) |
| --- | --- | --- |
| 1 | O1-S2-N4-C5 60°; S2-N4-C5-C6 -53°; O1-S2-C11-C12 16° | 0.00 |
| 2 | O1-S2-N4-C5 -35°; S2-N4-C5-C6 66°; O1-S2-C11-C12 17°; hydrogen bond N4-H···N21 2.20 Å | 5.09 |
| 3 | O1-S2-N4-C5 162°; S2-N4-C5-C6 -131°; O1-S2-C11-C12 -54° | 5.59 |